## Calculated conformers (gas phase, atoms numbered as in the SMILES, hydrogens last, ±0.1 kcal/mol)

### O=[N+]([O-])/C=C/C=N/c1ccc([N+](=O)[O-])cc1

conformer: shape | ΔE (kcal/mol)
- 1: O1-N2-C4-C5 0°; C4-C5-C6-N7 179°; C6-N7-C8-C9 138°; C10-C11-N12-O13 0° | 0.00
- 2: O1-N2-C4-C5 1°; C4-C5-C6-N7 6°; C6-N7-C8-C9 -137°; C10-C11-N12-O13 1° | 1.76

### O=[N+]([O-])/C=C/C=N\c1ccc([N+](=O)[O-])cc1

- 1: O1-N2-C4-C5 -180°; C4-C5-C6-N7 -177°; C6-N7-C8-C9 -121°; C10-C11-N12-O13 -179° | 0.00
- 2: O1-N2-C4-C5 1°; C4-C5-C6-N7 -180°; C6-N7-C8-C9 92°; C10-C11-N12-O13 -1° | 0.15
- 3: O1-N2-C4-C5 -179°; C4-C5-C6-N7 28°; C6-N7-C8-C9 74°; C10-C11-N12-O13 178° | 3.16